**Isomers, computed (isolated molecules, 298.15 K)**

**C7H11BrS (±0.8 kJ/mol)**

isomer: enthalpy above the lowest of these (kJ/mol)
- C=C[C@@H](CC)S/C=C/Br: 4.6
- C=C[C@@H](CC)S/C=C\Br: 0.0

**C15H20N2O4 (±1.3 kJ/mol)**

- O=C(O)N1CCCO[C@@H](OCc2cccnc2)[C@H]2CC[C@@H]21: 10.1
- O=C(O)N1CCCO[C@@H](OCc2cccnc2)[C@@H]2CC[C@@H]21: 16.9
- O=C(O)N1CCCO[C@@H](OCc2cccnc2)[C@@H]2CC[C@H]21: 0.0
- O=C(O)N1CCCO[C@@H](OCc2cccnc2)[C@H]2CC[C@H]21: 11.4

**C18H25N (±3 kJ/mol)**

- c1ccc2c(c1)NC[C@@H]2C[C@H]1CC[C@@H]2CC[C@@H]2CC1: 61.1
- CCc1cccc2cc(N(C)C)cc(C(C)(C)C)c12: 59.6
- C(=N\C1CC[C@@H]2CCCC[C@H]2CC1)/c1ccccc1: 0.0

**C6H9ClO2 (±1.7 kJ/mol)**

- O=C=C(CCO)CCCl: 99.1
- O=C(O)[C@@H]1CC[C@H]1CCl: 0.0
- C=C(Cl)CO/C=C/CO: 171.5
- O=C(CC1CC1)OCCl: 72.4
- C#C[C@@H](O)[C@H](O)CCCl: 179.6
- COCC(=C=O)CCCl: 136.1

**C12H15N5O (±3 kJ/mol)**

- C[C@@H]1CCN[C@H]1C(=O)Nc1[nH]nc2cccnc12: 37.0
- Nc1cc(C#C[C@@H]2CCCCCN2C=O)nnn1: 324.0
- CC(C)(CC(=O)Nc1cc[nH]c1)c1ncncn1: 0.0
- c1nnoc1CCC[C@@H]1CCCc2cnnnc21: 336.4
- O[C@@H](N[C@@H]1CCCN1)c1nnc2ccccc2n1: 150.0
- c1cc2ncc(OCC[C@@H]3CCNN3)nc2cn1: 172.4
- NN[C@@H]1CCC[C@H]1Oc1cnnc2cnccc12: 259.1
- CN(c1ncc2nccnc2n1)[C@@H]1CCCCO1: 63.4

**C12H13ClF3N (±1.1 kJ/mol)**

- Cc1cncc2c1C[C@@H](C)[C@](Cl)(C(F)(F)F)C2: 0.0
- Cc1cncc2c1C[C@@H](C)[C@@](Cl)(C(F)(F)F)C2: 6.3

**C5H4F3N3O2S (±3 kJ/mol)**

- CC(=O)Nc1nsnc1OC(F)(F)F: 0.0
- NC(=O)c1nc(N(O)C(F)(F)F)cs1: 117.6
- CS(=O)(=O)c1ncnnc1C(F)(F)F: 241.2
- Cc1nnsc1/C(=N\O)OC(F)(F)F: 261.2

**C11H15NOS (±3 kJ/mol)**

- CC(C)CC(=O)Nc1cccc(S)c1: 0.0
- C=C[C@@H](OC/C=C/CN)c1cccs1: 260.7
- CSCC(=N)OCc1ccc(C)cc1: 85.8
- Cc1ccc(CC(=O)N(C)CS)cc1: 32.1
- C/N=C(\Cc1ccccc1)C[S@@](C)=O: 176.3
- CSc1cccc(CCNC(C)=O)c1: 8.2
- c1cc2c([nH]1)[C@@H]1SCCC[C@H]1OCC2: 85.5
- CCCC(=O)SCc1ccc(N)cc1: 21.0
- CN(CCc1ccccc1)C(=O)CS: 44.7
- CC(=O)CCSCc1ccc(N)cc1: 46.0
- C=C(CO/C=C\c1cccs1)N(C)C: 260.2
- c1nsc2c1[C@@H]1CCC[C@@H]1CCCO2: 124.9